## Bonds broken and formed (computed, gas phase, 298.15 K, bond dissociation enthalpies in kJ/mol, from a machine-learned potential, ±2 kJ/mol)

CCc1ccc(N(C)C)nn1 + F (hydrogen fluoride) → CF (fluoromethane) + Cc1ccc(N(C)C)nn1: ΔH 58 kJ/mol
  broken: C-C in CCc1ccc(N(C)C)nn1 327, F-H in F (hydrogen fluoride) 570
  formed: C-F in CF (fluoromethane) 461, C-H in Cc1ccc(N(C)C)nn1 378

CCc1ccc(N)nn1 + ClCl (chlorine) → CCc1nnc(N)cc1Cl + Cl (hydrogen chloride): ΔH -122 kJ/mol
  broken: C-H in CCc1ccc(N)nn1 463, Cl-Cl in ClCl (chlorine) 242
  formed: C-Cl in CCc1nnc(N)cc1Cl 396, H-Cl in Cl (hydrogen chloride) 431

CCc1ccc(OC)nn1 + C (methane) → COc1ccc(C(C)C)nn1 + [H][H] (hydrogen): ΔH 48 kJ/mol
  broken: C-H in CCc1ccc(OC)nn1 369, C-H in C (methane) 438
  formed: C-C in COc1ccc(C(C)C)nn1 324, H-H in [H][H] (hydrogen) 435